Conformers of CO[P@](=O)(O)OCP(C)C (computed, gas phase, atoms numbered as in the SMILES, hydrogens last, from a machine-learned potential, ±0.1 kcal/mol)

conformer: shape | relative energy (kcal/mol)
- 1: C1-O2-P3-O4 43°; O2-P3-O5-H14 144°; O2-P3-O6-C7 -75°; P3-O6-C7-P8 -170°; O6-C7-P8-C9 -51° | 0.00
- 2: C1-O2-P3-O4 -50°; O2-P3-O5-H14 108°; O2-P3-O6-C7 -173°; P3-O6-C7-P8 167°; O6-C7-P8-C9 -51° | 0.05
- 3: C1-O2-P3-O4 179°; O2-P3-O5-H14 107°; O2-P3-O6-C7 -177°; P3-O6-C7-P8 155°; O6-C7-P8-C9 -53° | 0.62
- 4: C1-O2-P3-O4 49°; O2-P3-O5-H14 130°; O2-P3-O6-C7 -177°; P3-O6-C7-P8 176°; O6-C7-P8-C9 -52° | 0.66
- 5: C1-O2-P3-O4 37°; O2-P3-O5-H14 -56°; O2-P3-O6-C7 -74°; P3-O6-C7-P8 -132°; O6-C7-P8-C9 53° | 1.18